## Bond dissociation enthalpies, calculated (gas phase, 298.15 K, some bonds left out, machine-learned potential, ±1.9 kJ/mol)

### COC=CCCN

bond: radicals formed | bond dissociation enthalpy (kJ/mol)
- C-O: methyl radical ([CH3]) + NCCC=C[O] | 253
- C-O: methoxy radical (C[O]) + [CH]=CCCN | 420
- C-C: [CH]=COC + [CH2]CN | 428
- C-C: [CH2]C=COC + [CH2]N | 283
- C-N: [CH2]CC=COC + amino radical ([NH2]) | 362
- C-H: [CH2]OC=CCCN + hydrogen atom ([H]) | 411
- C-H: CO[C]=CCCN + hydrogen atom ([H]) | 458
- C-H: COC=[C]CCN + hydrogen atom ([H]) | 458
- C-H: COC=C[CH]CN + hydrogen atom ([H]) | 364
- C-H: COC=CC[CH]N + hydrogen atom ([H]) | 384
- N-H: COC=CCC[NH] + hydrogen atom ([H]) | 419

### CCC1CCCC1F

- C-C: methyl radical ([CH3]) + [CH2]C1CCCC1F | 374
- C-C: ethyl radical ([CH2]C) + FC1[CH]CCC1 | 360
- C-F: CCC1[CH]CCC1 + fluorine atom ([F]) | 472
- C-H: [CH2]CC1CCCC1F + hydrogen atom ([H]) | 424
- C-H: C[CH]C1CCCC1F + hydrogen atom ([H]) | 413
- C-H: CC[C]1CCCC1F + hydrogen atom ([H]) | 398
- C-H: CCC1[CH]CCC1F + hydrogen atom ([H]) | 407
- C-H: CCC1C[CH]CC1F + hydrogen atom ([H]) | 404
- C-H: CCC1CC[CH]C1F + hydrogen atom ([H]) | 407
- C-H: CCC1CCC[C]1F + hydrogen atom ([H]) | 411

### C#CC1CCCC1S

- C-C: [C]#C + SC1[CH]CCC1 | 511
- C-S: C#CC1[CH]CCC1 + sulfanyl radical ([SH]) | 308
- C-H: [C]#CC1CCCC1S + hydrogen atom ([H]) | 557
- C-H: C#C[C]1CCCC1S + hydrogen atom ([H]) | 355
- C-H: C#CC1[CH]CCC1S + hydrogen atom ([H]) | 413
- C-H: C#CC1C[CH]CC1S + hydrogen atom ([H]) | 404
- C-H: C#CC1CC[CH]C1S + hydrogen atom ([H]) | 405
- C-H: C#CC1CCC[C]1S + hydrogen atom ([H]) | 383
- S-H: C#CC1CCCC1[S] + hydrogen atom ([H]) | 369

### C=CCC1=CC1C(=C)C

- C-C: vinyl radical ([CH]=C) + [CH2]C1=CC1C(=C)C | 359
- C-C: allyl radical ([CH2]C=C) + C=C(C)C1[C]=C1 | 345
- C-C: C=CCC1=C[CH]1 + C=[C]C | 417
- C-C: C=[C]C1C=C1CC=C + methyl radical ([CH3]) | 414
- C-H: [CH]=CCC1=CC1C(=C)C + hydrogen atom ([H]) | 466
- C-H: C=[C]CC1=CC1C(=C)C + hydrogen atom ([H]) | 456
- C-H: C=C[CH]C1=CC1C(=C)C + hydrogen atom ([H]) | 315
- C-H: C=CCC1=[C]C1C(=C)C + hydrogen atom ([H]) | 443
- C-H: C=CCC1=C[C]1C(=C)C + hydrogen atom ([H]) | 377
- C-H: [CH]=C(C)C1C=C1CC=C + hydrogen atom ([H]) | 471
- C-H: [CH2]C(=C)C1C=C1CC=C + hydrogen atom ([H]) | 366

### COC1CCN(Cl)C1

- C-O: methyl radical ([CH3]) + [O]C1CCN(Cl)C1 | 349
- C-O: methoxy radical (C[O]) + ClN1C[CH]CC1 | 354
- Cl-N: COC1CC[N]C1 + chlorine atom ([Cl]) | 235
- C-H: [CH2]OC1CCN(Cl)C1 + hydrogen atom ([H]) | 402
- C-H: CO[C]1CCN(Cl)C1 + hydrogen atom ([H]) | 400
- C-H: COC1[CH]CN(Cl)C1 + hydrogen atom ([H]) | 417

### NC(=O)COC(=O)CF

- C-N: amino radical ([NH2]) + O=[C]COC(=O)CF | 422
- C-C: N[C]=O + [CH2]OC(=O)CF | 362
- C-O: [CH2]C(N)=O + [O]C(=O)CF | 364
- C-O: NC(=O)C[O] + O=[C]CF | 409
- C-C: NC(=O)CO[C]=O + [CH2]F | 384
- C-F: [CH2]C(=O)OCC(N)=O + fluorine atom ([F]) | 438
- N-H: [NH]C(=O)COC(=O)CF + hydrogen atom ([H]) | 478
- C-H: NC(=O)[CH]OC(=O)CF + hydrogen atom ([H]) | 393
- C-H: NC(=O)COC(=O)[CH]F + hydrogen atom ([H]) | 392